Computed heats of reaction (isolated molecules, 298.15 K, from a machine-learned potential, ±0.6 kcal/mol)

reaction	reaction enthalpy (kcal/mol)
O=C(O)C12CCCC1C2 + hydrogen ([H][H]) → carboxycyclohexane (O=C(O)C1CCCCC1)	-34.7
O=C(O)C12CCCC1C2 + hydrogen ([H][H]) → CC1(C(=O)O)CCCC1	-30.9
O=C(O)C12CCCC1C2 + chlorine (ClCl) → O=C(O)C12CC1CCC2Cl + hydrogen chloride (Cl)	-30.4
O=C(O)C12CCCC1C2 + methanol (CO) → COC(=O)C12CCCC1C2 + water (O)	-4.8
O=C(O)C12CCCC1C2 + chlorine (ClCl) → O=C(O)C12CCC(Cl)C1C2 + hydrogen chloride (Cl)	-31.1
O=C(O)C12CCCC1C2 + methylamine (CN) → CNC(=O)C12CCCC1C2 + water (O)	-4.2
O=C(O)C12CCCC1C2 → C1CC2CC2C1 + carbon dioxide (O=C=O)	-1.7
O=C(O)C12CCCC1C2 + methane (C) → CC12CCCC1C2 + formic acid (O=CO)	11.5
O=C(O)C1CCC(F)N1 + methane (C) → CC1CCC(F)N1 + formic acid (O=CO)	7.9
O=C(O)C1CCC(F)N1 → FC1CCCN1 + carbon dioxide (O=C=O)	-4.9
O=C(O)C1CCC(F)N1 + methanol (CO) → COC(=O)C1CCC(F)N1 + water (O)	-5.1
O=C(O)C1CCC(F)N1 + chlorine (ClCl) → O=C(O)C1CCC(F)(Cl)N1 + hydrogen chloride (Cl)	-30.6
O=C(O)C1CCC(F)N1 + methylamine (CN) → CNC(=O)C1CCC(F)N1 + water (O)	-9.2
O=C(O)C1CCC(F)N1 + chlorine (ClCl) → O=C(O)C1CC(Cl)C(F)N1 + hydrogen chloride (Cl)	-28.9
O=C(O)C1CCC1Cl → O=C(O)C1C=CC1 + hydrogen chloride (Cl)	20.8
O=C(O)C1CCC1Cl → chlorocyclobutane (ClC1CCC1) + carbon dioxide (O=C=O)	-5.5
O=C(O)C1CCC1Cl + chlorine (ClCl) → O=C(O)C1C(Cl)CC1Cl + hydrogen chloride (Cl)	-29.4
O=C(O)C1CCC1Cl + water (O) → O=C(O)C1CCC1O + hydrogen chloride (Cl)	3.1
O=C(O)C1CCC1Cl + methane (C) → CC1CCC1Cl + formic acid (O=CO)	7.9
O=C(O)C1CCC1Cl + hydrogen ([H][H]) → O=C(O)CCCCCl	-32.3
O=C(O)C1CCC1Cl + chlorine (ClCl) → O=C(O)C1(Cl)CCC1Cl + hydrogen chloride (Cl)	-26.4
O=C(O)C1CCC1Cl + methylamine (CN) → CNC(=O)C1CCC1Cl + water (O)	-7.8
O=C(O)C1CCCN1 + methanol (CO) → COC(=O)C1CCCN1 + water (O)	-3.5
O=C(O)C1CCCN1 → pyrrolidine (C1CCNC1) + carbon dioxide (O=C=O)	-2.3
O=C(O)C1CCCN1 + chlorine (ClCl) → O=C(O)C1CCC(Cl)N1 + hydrogen chloride (Cl)	-34.5
O=C(O)C1CCCN1 + methylamine (CN) → CNC(=O)C1CCCN1 + water (O)	-7.7
O=C(O)C1CCCN1 + methane (C) → CC1CCCN1 + formic acid (O=CO)	10.4
O=C(O)C1CCCN1 + chlorine (ClCl) → O=C(O)C1NCCC1Cl + hydrogen chloride (Cl)	-30.6
O=C(O)C1CCCNC1 + methanol (CO) → COC(=O)C1CCCNC1 + water (O)	-4.8
O=C(O)C1CCCNC1 + methane (C) → CC1CCCNC1 + formic acid (O=CO)	9.4
O=C(O)C1CCCNC1 + chlorine (ClCl) → O=C(O)C1CNCC(Cl)C1 + hydrogen chloride (Cl)	-31.9
O=C(O)C1CCCNC1 + methylamine (CN) → CNC(=O)C1CCCNC1 + water (O)	-8.2
O=C(O)C1CCCNC1 + chlorine (ClCl) → O=C(O)C1(Cl)CCCNC1 + hydrogen chloride (Cl)	-29.1
O=C(O)C1CCCNC1 → piperidine (C1CCNCC1) + carbon dioxide (O=C=O)	-5.4
O=C(O)C1CCCOC1 + chlorine (ClCl) → O=C(O)C1(Cl)CCCOC1 + hydrogen chloride (Cl)	-28.8
O=C(O)C1CCCOC1 + chlorine (ClCl) → O=C(O)C1COCCC1Cl + hydrogen chloride (Cl)	-30.7
O=C(O)C1CCCOC1 + methane (C) → CC1CCCOC1 + formic acid (O=CO)	8.2
O=C(O)C1CCCOC1 + methanol (CO) → COC(=O)C1CCCOC1 + water (O)	-5.0
O=C(O)C1CCCOC1 → C1CCOCC1 + carbon dioxide (O=C=O)	-6.0